Interaction energies, calculated (gas phase, molecules kept rigid in the shapes that they have in contact, zero with the same shapes far apart, ±0.004 eV)

**dimethyl sulfide, CSC and naphthalene, c1ccc2ccccc2c1, S···C**

distance (Å)  interaction energy (eV)
3.21          -0.109
3.41          -0.186
3.61          -0.204
3.81          -0.194
4.01          -0.172
4.31          -0.135
4.61          -0.102
5.11          -0.063
5.61          -0.039
6.61          -0.017
7.61          -0.008
9.61          -0.003

**hydroxide, [OH-] and trimethylamine, CN(C)C, O···C**

distance (Å)  interaction energy (eV)
2.73          -0.470
2.93          -0.604
3.13          -0.638
3.33          -0.617
3.53          -0.569
3.83          -0.480
4.13          -0.391
4.63          -0.272
5.13          -0.190
6.13          -0.103
7.13          -0.061
9.13          -0.028

**O[C@@H](S)CF and ethylene oxide, C1CO1, H···O**

distance (Å)  interaction energy (eV)
1.42          -0.090
1.62          -0.322
1.82          -0.371
2.02          -0.346
2.22          -0.297
2.52          -0.221
2.82          -0.161
3.32          -0.095
3.82          -0.058
4.82          -0.025
5.82          -0.012
7.82          -0.005